## Isomers of C12H12O5 (calculated, gas phase, 298.15 K, from a machine-learned potential, ±0.3 kcal/mol)

isomer	relative enthalpy (kcal/mol)
COc1ccc(/C(O)=C\C(=O)CC(=O)O)cc1	11.1
COc1ccc(/C(O)=C/C(=O)CC(=O)O)cc1	0.0